Bond strengths of OCC1CCN(O)CC1 (calculated, isolated molecules, 298.15 K, ±0.02 eV)

bond: radicals formed, bond dissociation enthalpy (eV)
O-H: [O]CC1CCN(O)CC1 + [H], 4.543
C-H: OCC1[CH]CN(O)CC1 + [H], 4.348
C-H: OC[C]1CCN(O)CC1 + [H], 4.247
C-H: O[CH]C1CCN(O)CC1 + [H], 4.133
C-H: OCC1C[CH]N(O)CC1 + [H], 4.128
C-O: [OH] + [CH2]C1CCN(O)CC1, 4.093
C-C: [CH2]O + ON1CC[CH]CC1, 3.741
O-H: [O]N1CCC(CO)CC1 + [H], 3.240
N-O: OCC1CC[N]CC1 + [OH], 2.759